Bonds broken and formed, calculated (isolated molecules, 298.15 K, bond dissociation enthalpies in kJ/mol, ±2 kJ/mol):

OCCC1NC1CF + OO (hydrogen peroxide) → OCF + OCCC1NC1O: ΔH -244 kJ/mol
  broken: C-C in OCCC1NC1CF 407, O-O in OO (hydrogen peroxide) 210
  formed: C-O in OCF 432, C-O in OCCC1NC1O 429